Effects of one substituent (calculated, gas phase, 298.15 K, ±0.5 kcal/mol)

**Bond dissociation enthalpy**

substituent	molecule	product	bond dissociation enthalpy (kcal/mol)
hydroxy	O=C(CO)Cc1ccco1	O=C([CH]O)Cc1ccco1 + [H]	80.4
phenoxy	O=C(COc1ccccc1)Cc1ccco1	O=C([CH]Oc1ccccc1)Cc1ccco1 + [H]	86.6
dimethylphosphino	CP(C)CC(=O)Cc1ccco1	CP(C)[CH]C(=O)Cc1ccco1 + [H]	88.8
methyl	CCC(=O)Cc1ccco1	C[CH]C(=O)Cc1ccco1 + [H]	91.1
H	2-(2-oxopropyl)furan, CC(=O)Cc1ccco1	[CH2]C(=O)Cc1ccco1 + [H]	96.2

substituent	molecule	product	bond dissociation enthalpy (kcal/mol)
acetyl	CC(=O)CNCC#N	CC(=O)[CH]NCC#N + [H]	79.5
carbamoyl	N#CCNCC(N)=O	N#CCN[CH]C(N)=O + [H]	84.0
benzyl	N#CCNCCc1ccccc1	N#CCN[CH]Cc1ccccc1 + [H]	93.1
ethyl	CCCNCC#N	CC[CH]NCC#N + [H]	93.6
trifluoromethyl	N#CCNCC(F)(F)F	N#CCN[CH]C(F)(F)F + [H]	93.8

**Deprotonation enthalpy**

substituent	molecule	product	deprotonation enthalpy (kcal/mol)
hydroxy	O=[N+]([O-])CC(O)O	O=[N+]([O-])[CH-]C(O)O	341.6
benzyl	O=[N+]([O-])CC(O)Cc1ccccc1	O=[N+]([O-])[CH-]C(O)Cc1ccccc1	343.9
allyl	C=CCC(O)C[N+](=O)[O-]	C=CCC(O)[CH-][N+](=O)[O-]	345.3
trimethylsilyl	C[Si](C)(C)C(O)C[N+](=O)[O-]	C[Si](C)(C)C(O)[CH-][N+](=O)[O-]	345.9
methoxymethyl	COCC(O)C[N+](=O)[O-]	COCC(O)[CH-][N+](=O)[O-]	346.1